Effects of one substituent (computed, isolated molecules, 298.15 K, ±0.02 eV):

**Bond dissociation enthalpy**

substituent: molecule; product; bond dissociation enthalpy (eV)
- isopropyl: CC(C)N1CC(C#N)CC1=O; CC(C)N1[CH]C(C#N)CC1=O + [H]; 4.027
- formyl: N#CC1CC(=O)N(C=O)C1; N#CC1[CH]N(C=O)C(=O)C1 + [H]; 4.164
- hydroxy: N#CC1CC(=O)N(O)C1; N#CC1[CH]N(O)C(=O)C1 + [H]; 4.094
- chloro: N#CC1CC(=O)N(Cl)C1; N#CC1[CH]N(Cl)C(=O)C1 + [H]; 4.146
- nitro: N#CC1CC(=O)N([N+](=O)[O-])C1; N#CC1[CH]N([N+](=O)[O-])C(=O)C1 + [H]; 4.208

- methylthio: CSCCC(C)N[N+](=O)[O-]; [CH2]C(CCSC)N[N+](=O)[O-] + [H]; 4.453
- methoxycarbonyl: COC(=O)CCC(C)N[N+](=O)[O-]; [CH2]C(CCC(=O)OC)N[N+](=O)[O-] + [H]; 4.470
- phenyl: CC(CCc1ccccc1)N[N+](=O)[O-]; [CH2]C(CCc1ccccc1)N[N+](=O)[O-] + [H]; 4.425
- methoxy: COCCC(C)N[N+](=O)[O-]; [CH2]C(CCOC)N[N+](=O)[O-] + [H]; 4.478
- dimethylamino: CC(CCN(C)C)N[N+](=O)[O-]; [CH2]C(CCN(C)C)N[N+](=O)[O-] + [H]; 4.446

**Deprotonation enthalpy**

substituent: molecule; product; deprotonation enthalpy (eV)
- 2-furyl: CC(=O)OC(CC#N)c1ccco1; [CH2-]C(=O)OC(CC#N)c1ccco1; 15.583
- methyl: CC(=O)OC(C)CC#N; [CH2-]C(=O)OC(C)CC#N; 15.673
- carboxy: CC(=O)OC(CC#N)C(=O)O; [CH2-]C(=O)OC(CC#N)C(=O)O; 14.761
- methylsulfonyl: CC(=O)OC(CC#N)S(C)(=O)=O; [CH2-]C(=O)OC(CC#N)S(C)(=O)=O; 15.029
- H: CC(=O)OCCC#N; [CH2-]C(=O)OCCC#N; 15.655